Geometry of CC(C)(C)[C@H]1C[C@H]1[SiH3], C7H16Si, calculated (gas phase, Å, at the energy minimum):

24
CC(C)(C)[C@H]1C[C@H]1[SiH3]
C -0.8017 -0.6719 -0.0043
C -0.1040 -1.9903 0.0444
H 1.7196 -0.1914 -1.1690
H -0.5438 1.8898 0.9640
C -0.3272 -1.2071 1.3329
C -0.2805 0.5589 -0.7288
H -0.6794 -2.8897 -0.1152
H -0.5936 2.7022 -0.6057
H 2.3942 -0.9353 1.7382
H 0.9137 -2.0370 -0.3161
H 1.0374 -1.4299 3.6504
H 1.0476 0.7756 2.7324
H -1.1439 -1.5881 1.9366
H 1.6455 0.8377 0.2672
H -0.3546 -0.4153 -2.6670
H -1.9733 1.7427 -0.0623
H 1.5265 1.5503 -1.3287
H -0.4450 1.3488 -2.7421
H -1.8783 -0.7534 -0.1140
C -0.7620 0.4705 -2.1781
C 1.2398 0.6837 -0.7316
Si 1.0970 -0.6622 2.3889
C -0.8836 1.7981 -0.0680
H -1.8505 0.4132 -2.2240

Rotational constants (GHz): 2.590, 1.142, 1.013